Calculated reaction energies (isolated molecules, 298.15 K, ±4 kJ/mol)

| reaction | type | reaction enthalpy (kJ/mol) |
| --- | --- | --- |
| CC(=O)Nc1cccc(S(C)(=O)=O)c1 + CSC = CSCC(=O)Nc1cccc(S(C)(=O)=O)c1 + C | reverse of the exchange of groups with methane | -20.6 |
| CSCC(=O)Nc1cccc(S(C)(=O)=O)c1Cl + Cl = CSCC(=O)Nc1cccc(S(C)(=O)=O)c1 + ClCl | reverse of the chlorination of the aromatic ring | 107.4 |
| CCSC + CS(=O)(=O)c1cccc(NC=O)c1 = CSCC(=O)Nc1cccc(S(C)(=O)=O)c1 + C | reverse of the exchange of groups with methane | -45.2 |
| CS(=O)CC(=O)Nc1cccc(S(C)(=O)=O)c1 + O = CSCC(=O)Nc1cccc(S(C)(=O)=O)c1 + OO | reverse of the oxidation of the sulfur atom with hydrogen peroxide | 225.1 |